**Heats of reaction (calculated, gas phase, 298.15 K, from a machine-learned potential, ±0.02 eV)**

| reaction | ΔH (eV) |
| --- | --- |
| ON1C=CCC1 + hydrogen bromide, Br ⇌ ON1CCC(Br)C1 | -0.629 |
| ON1C=CCC1 + chlorine, ClCl ⇌ ON1C=CCC1Cl + hydrogen chloride, Cl | -1.380 |
| SN1C=CCC1 + hydrogen bromide, Br ⇌ SN1CCC(Br)C1 | -0.549 |
| SN1C=CCC1 + chlorine, ClCl ⇌ SN1C=CC(Cl)C1 + hydrogen chloride, Cl | -1.330 |